## Computed geometry (isolated molecules, Å, at the energy minimum)

23
C6H14N2S
H -1.753 0.500 1.083
C -0.668 -1.342 1.225
C -1.575 -0.381 0.464
H 0.669 0.130 2.021
H 1.641 3.259 -0.587
H -0.015 3.454 -1.217
H -2.543 -0.853 0.275
H 1.436 -1.151 -0.639
N 0.348 0.673 -0.607
H -1.491 -3.035 0.418
H -0.870 -0.800 -1.531
S 1.000 1.421 -1.998
N -0.577 -2.605 0.490
C 0.723 -0.732 1.353
H 0.014 -3.258 0.989
C 0.996 3.131 -1.452
H 1.381 3.722 -2.282
H -1.079 -1.478 2.233
C 1.276 -0.281 0.009
C -0.960 0.059 -0.856
H 1.407 -1.456 1.803
H 2.232 0.222 0.144
H -1.592 0.803 -1.337
SMILES: CSN1CCC(N)CC1

21
C7H9N3O2
O 0.771 0.998 1.285
H 0.547 2.888 2.115
H -0.209 3.552 -2.112
H 2.133 2.561 1.399
H 1.665 1.749 2.920
C 1.314 2.131 1.969
N -0.229 -1.111 0.053
H -1.204 -0.433 -2.460
C 0.271 1.231 0.060
H 0.187 -1.081 0.968
O -1.200 -2.455 -1.503
H -1.287 -4.160 0.441
C -0.776 0.363 -1.875
C -0.453 -3.472 0.530
N 0.295 2.437 -0.454
H -0.345 -3.156 1.565
C -0.228 2.559 -1.686
N -0.756 1.598 -2.416
C -0.265 0.115 -0.613
C -0.681 -2.317 -0.414
H 0.453 -3.995 0.228
SMILES: COc1ncncc1NC(C)=O

11
C5H3ClOS
C -0.714 -0.221 0.108
S -0.404 -0.253 -1.584
H 2.457 0.831 0.353
Cl 2.257 0.530 -2.634
C 0.382 0.193 0.826
C 1.199 0.290 -1.315
C -2.013 -0.610 0.640
O -2.945 -0.976 -0.042
H -2.093 -0.548 1.739
C 1.496 0.490 0.006
H 0.378 0.274 1.903
SMILES: O=Cc1ccc(Cl)s1

19
C9H8ClF
C -0.164 -0.237 -0.099
H -1.763 -0.261 3.018
C -0.065 -0.451 -2.518
H 0.685 1.585 0.676
Cl 1.001 1.427 -4.141
F 1.495 -0.111 2.316
C -0.934 0.036 2.395
C 0.306 -0.775 2.414
H 0.392 -1.644 3.048
H -1.135 -1.749 1.099
H -0.803 1.100 2.265
H -0.899 -1.920 -1.210
H -0.268 -1.011 -3.418
H 1.306 2.482 -1.524
C -0.416 -0.953 -1.270
C 0.820 1.521 -1.447
C 0.553 0.787 -2.595
C -0.572 -0.831 1.198
C 0.461 1.007 -0.208
SMILES: F[C@H]1C[C@H]1c1ccc(Cl)cc1

35
C11H20N3P
C -1.411 1.174 -3.870
H 1.422 -3.332 1.293
C 0.204 -1.181 -0.374
H 1.573 0.754 3.551
C -1.077 0.735 -1.489
H 2.801 -2.212 1.338
H -2.041 0.217 -1.507
C 2.031 -0.198 3.295
C -1.445 2.583 0.317
C -0.903 1.414 -0.170
P 0.803 -1.238 2.412
H 1.764 -0.034 0.550
H -0.655 0.470 -4.232
N -0.134 1.732 1.942
C 0.036 -0.314 -1.632
H 0.976 0.209 -1.837
C 1.943 -2.591 1.898
H -2.369 0.654 -3.842
H -0.276 2.254 -2.565
H -1.490 -2.411 -0.919
H -0.937 -2.665 0.737
H 2.327 -0.710 4.211
H 2.307 -3.090 2.796
H -1.853 -1.224 0.339
H -1.146 3.469 2.217
N -0.960 2.727 1.570
C -0.093 0.929 0.880
H -0.171 -0.961 -2.486
C -1.094 -1.912 -0.034
H 2.919 -0.019 2.686
H -1.494 1.986 -4.590
N -1.144 1.732 -2.553
C 0.732 -0.318 0.793
H -2.111 3.300 -0.129
H 0.967 -1.930 -0.598
SMILES: CN[C@H]1C[C@H](C)[C@H](P(C)C)c2n[nH]cc21